## Geometry (calculated, isolated molecules, Å, at the energy minimum)

19
C6H11NO
O 1.3912 -2.2895 1.3622
H -2.9666 0.7328 -3.1279
H -0.6425 1.6797 -0.1994
H 3.0263 -1.3048 3.1372
H -2.3879 -0.6840 -1.1358
H -1.8176 1.9555 -2.5906
C -2.0432 0.8892 -2.5717
C -0.2099 -0.3267 0.2181
H -1.2387 0.3682 -3.0889
H -3.0317 0.8762 -0.6657
C -2.1759 0.3861 -1.1365
C -0.9454 0.6437 -0.3258
C 2.9238 -0.6846 2.2519
H 1.2463 0.8441 1.1197
H -0.4556 -1.3742 0.1224
H 2.8980 0.3643 2.5404
H 3.7935 -0.8540 1.6190
C 1.6908 -1.1202 1.5015
N 0.9452 -0.1019 0.9700
SMILES: CC/C=C/NC(C)=O